Enthalpies of homolysis (computed, gas phase, 298.15 K, some bonds left out, machine-learned potential, ±0.5 kcal/mol)

CNC1(CN)CCCNC1

bond  radicals formed                           enthalpy of homolysis (kcal/mol)
C-N   methyl radical, [CH3] + [NH]C1(CN)CCCNC1  78.1
C-N   C[NH] + NC[C]1CCCNC1                      82.8
C-C   CN[C]1CCCNC1 + [CH2]N                     75.2
C-N   [CH2]C1(NC)CCCNC1 + amino radical, [NH2]  84.4
C-H   [CH2]NC1(CN)CCCNC1 + hydrogen atom, [H]   90.8
N-H   C[N]C1(CN)CCCNC1 + hydrogen atom, [H]     95.4
C-H   CNC1([CH]N)CCCNC1 + hydrogen atom, [H]    90.9
N-H   CNC1(C[NH])CCCNC1 + hydrogen atom, [H]    96.9
C-H   CNC1(CN)[CH]CCNC1 + hydrogen atom, [H]    99.2
C-H   CNC1(CN)C[CH]CNC1 + hydrogen atom, [H]    98.3
C-H   CNC1(CN)CC[CH]NC1 + hydrogen atom, [H]    91.9
N-H   CNC1(CN)CCC[N]C1 + hydrogen atom, [H]     93.9
C-H   CNC1(CN)[CH]NCCC1 + hydrogen atom, [H]    91.5

CNC1(CO)C(Br)SC1(O)O

bond  radicals formed                                   enthalpy of homolysis (kcal/mol)
C-N   methyl radical, [CH3] + [NH]C1(CO)C(Br)SC1(O)O    83.3
C-N   C[NH] + OC[C]1C(Br)SC1(O)O                        85.5
C-C   CN[C]1C(Br)SC1(O)O + [CH2]O                       78.6
C-O   [CH2]C1(NC)C(Br)SC1(O)O + hydroxyl radical, [OH]  97.3
C-Br  CNC1(CO)[CH]SC1(O)O + bromine atom, [Br]          62.3
C-O   CNC1(CO)[C](O)SC1Br + hydroxyl radical, [OH]      103.2
C-H   [CH2]NC1(CO)C(Br)SC1(O)O + hydrogen atom, [H]     94.3
N-H   C[N]C1(CO)C(Br)SC1(O)O + hydrogen atom, [H]       96.4
C-H   CNC1([CH]O)C(Br)SC1(O)O + hydrogen atom, [H]      95.2
O-H   CNC1(C[O])C(Br)SC1(O)O + hydrogen atom, [H]       107.8
C-H   CNC1(CO)[C](Br)SC1(O)O + hydrogen atom, [H]       91.3

CNC1(N)CCC1

bond  radicals formed                        enthalpy of homolysis (kcal/mol)
C-N   methyl radical, [CH3] + [NH]C1(N)CCC1  81.4
C-N   C[NH] + N[C]1CCC1                      81.6
C-N   CN[C]1CCC1 + amino radical, [NH2]      84.4
C-H   [CH2]NC1(N)CCC1 + hydrogen atom, [H]   92.6
N-H   C[N]C1(N)CCC1 + hydrogen atom, [H]     95.7
N-H   CNC1([NH])CCC1 + hydrogen atom, [H]    100.4
C-H   CNC1(N)[CH]CC1 + hydrogen atom, [H]    100.8
C-H   CNC1(N)C[CH]C1 + hydrogen atom, [H]    100.7

CNC1(N)CCC1Cl

bond  radicals formed                          enthalpy of homolysis (kcal/mol)
C-N   methyl radical, [CH3] + [NH]C1(N)CCC1Cl  82.2
C-N   C[NH] + N[C]1CCC1Cl                      80.1
C-N   CN[C]1CCC1Cl + amino radical, [NH2]      83.0
C-Cl  CNC1(N)[CH]CC1 + chlorine atom, [Cl]     88.2
C-H   [CH2]NC1(N)CCC1Cl + hydrogen atom, [H]   92.7
N-H   C[N]C1(N)CCC1Cl + hydrogen atom, [H]     96.0
N-H   CNC1([NH])CCC1Cl + hydrogen atom, [H]    101.5
C-H   CNC1(N)[CH]CC1Cl + hydrogen atom, [H]    103.2
C-H   CNC1(N)C[CH]C1Cl + hydrogen atom, [H]    100.7
C-H   CNC1(N)CC[C]1Cl + hydrogen atom, [H]     98.6